**Computed reaction enthalpies from bond strengths (gas phase, 298.15 K, bond dissociation enthalpies in kJ/mol, ±1.9 kJ/mol)**

N#CC(N)(CF)CF + hydrogen, [H][H] → N#CC(N)CF + fluoromethane, CF: ΔH -26 kJ/mol
  broken: C-C in N#CC(N)(CF)CF 307, H-H in hydrogen, [H][H] 435
  formed: C-H in N#CC(N)CF 345, C-H in fluoromethane, CF 423

N#CC(N)(N)CB(O)O + hydrogen, [H][H] → N#CC(N)N + CB(O)O: ΔH -13 kJ/mol
  broken: C-C in N#CC(N)(N)CB(O)O 301, H-H in hydrogen, [H][H] 435
  formed: C-H in N#CC(N)N 336, C-H in CB(O)O 413

N#CC(N)([SiH3])CN + hydrogen, [H][H] → N#CC(N)[SiH3] + methylamine, CN: ΔH -15 kJ/mol
  broken: C-C in N#CC(N)([SiH3])CN 269, H-H in hydrogen, [H][H] 435
  formed: C-H in N#CC(N)[SiH3] 331, C-H in methylamine, CN 388

N#CC(N)CC=O + hydrogen chloride, Cl → N#CC(Cl)CC=O + ammonia, N: ΔH 14 kJ/mol
  broken: C-N in N#CC(N)CC=O 327, Cl-H in hydrogen chloride, Cl 431
  formed: C-Cl in N#CC(Cl)CC=O 295, N-H in ammonia, N 449